Bond lengths and angles of C[Si](C)(C)/C=C/C=N/Oc1ccccc1, calculated (gas phase, atoms numbered as in the SMILES, hydrogens last)

| bond | length (Å) |
| --- | --- |
| C1-Si2 | 1.868 |
| Si2-C3 | 1.867 |
| Si2-C4 | 1.866 |
| Si2-C5 | 1.866 |
| C5=C6 | 1.345 |
| C6-C7 | 1.450 |
| C7=N8 | 1.281 |
| N8-O9 | 1.395 |
| O9-C10 | 1.377 |
| C10:C11 | 1.388 |
| C11:C12 | 1.393 |
| C12:C13 | 1.389 |
| C13:C14 | 1.392 |
| C14:C15 | 1.387 |
| C15:C10 | 1.391 |
| C1-H16 | 1.091 |
| C1-H17 | 1.091 |
| C1-H18 | 1.090 |
| C3-H19 | 1.091 |
| C3-H20 | 1.090 |
| C3-H21 | 1.091 |
| C4-H22 | 1.091 |
| C4-H23 | 1.091 |
| C4-H24 | 1.091 |
| C5-H25 | 1.090 |
| C6-H26 | 1.084 |
| C7-H27 | 1.087 |
| C11-H28 | 1.077 |
| C12-H29 | 1.081 |
| C13-H30 | 1.080 |
| C14-H31 | 1.081 |
| C15-H32 | 1.080 |

| angle | value (degrees) |
| --- | --- |
| C1-Si2-C3 | 109.5 |
| C1-Si2-C4 | 110.3 |
| C1-Si2-C5 | 108.6 |
| C3-Si2-C4 | 110.4 |
| C3-Si2-C5 | 108.9 |
| C4-Si2-C5 | 109.1 |
| Si2-C5-C6 | 124.5 |
| C5-C6-C7 | 122.8 |
| C6-C7-N8 | 119.1 |
| C7-N8-O9 | 109.5 |
| N8-O9-C10 | 113.1 |
| O9-C10-C11 | 124.4 |
| O9-C10-C15 | 114.5 |
| C11-C10-C15 | 121.2 |